## Heats of reaction (calculated, isolated molecules, 298.15 K, ±0.03 eV)

reaction	heat of reaction (eV)	Gibbs energy of reaction (eV)	log10 K
C=Cc1nc(CN)cc(CO)n1 + O[N+](=O)[O-] → C=Cc1nc(CN)c([N+](=O)[O-])c(CO)n1 + O	-1.011	-0.917	15.5
C=Cc1nc(CN)cc(CO)n1 + ClCl → C=Cc1nc(CN)cc(C(O)Cl)n1 + Cl	-1.418	-1.376	23.3
C=Cc1nc(CN)cc(CO)n1 + C=CC=C → NCc1cc(CO)nc(C2CC=CCC2)n1	-1.656	-1.014	17.1
C=Cc1nc(CN)cc(CO)n1 + O → NCc1cc(CO)nc(CCO)n1	-0.369	0.132	-2.2
C=Cc1nc(CN)cc(CO)n1 + O → CC(O)c1nc(CN)cc(CO)n1	-0.504	-0.012	0.2
C=Cc1nc(CN)cc(CO)n1 + C → C=Cc1nc(C)cc(CO)n1 + CN	0.184	0.086	-1.4
C=Cc1nc(CN)cc(CO)n1 + Br → CC(Br)c1nc(CN)cc(CO)n1	-0.683	-0.211	3.6
C=Cc1nc(CN)cc(CO)n1 + BrBr → NCc1cc(CO)nc(C(Br)CBr)n1	-1.149	-0.640	10.8
C=Cc1nc(N)cc(C(C)C)n1 + ClCl → C=Cc1nc(N)cc(C(C)(C)Cl)n1 + Cl	-1.376	-1.324	22.4
C=Cc1nc(N)cc(C(C)C)n1 + Cl → CC(C)c1cc(N)nc(CCCl)n1	-0.585	-0.116	2.0
C=Cc1nc(N)cc(C(C)C)n1 + C → C=Cc1nc(N)cc(CC)n1 + CC	0.188	0.137	-2.3
C=Cc1nc(N)cc(C(C)C)n1 + O → CC(C)c1cc(N)nc(CCO)n1	-0.436	0.067	-1.1
C=Cc1nc(N)cc(C(C)C)n1 + BrBr → CC(C)c1cc(N)nc(C(Br)CBr)n1	-1.192	-0.684	11.6
C=Cc1nc(N)cc(C(C)C)n1 + Br → CC(C)c1cc(N)nc(C(C)Br)n1	-0.700	-0.231	3.9
C=Cc1nc(N)cc(C(C)C)n1 + [H][H] → CCc1nc(N)cc(C(C)C)n1	-1.238	-0.874	14.8